# Bond dissociation enthalpy by substituent (computed, isolated molecules, 298.15 K, machine-learned potential, ±0.02 eV)

substituent	molecule	product	bond dissociation enthalpy (eV)
cyano	N#CCCCCCCc1ccccc1	N#CC[CH]CCCCc1ccccc1 + [H]	4.334
methoxy	COCCCCCCc1ccccc1	COC[CH]CCCCc1ccccc1 + [H]	4.277
fluoro	FCCCCCCc1ccccc1	FC[CH]CCCCc1ccccc1 + [H]	4.326
acetyl	CC(=O)CCCCCCc1ccccc1	CC(=O)C[CH]CCCCc1ccccc1 + [H]	4.270
formyl	O=CCCCCCCc1ccccc1	O=CC[CH]CCCCc1ccccc1 + [H]	4.250

substituent	molecule	product	bond dissociation enthalpy (eV)
silyl	CC(=O)OC(C#N)C[SiH3]	C[C]=O + N#CC([O])C[SiH3]	4.372
H	CC(=O)OC(C)C#N	C[C]=O + CC([O])C#N	4.374
chloromethyl	CC(=O)OC(C#N)CCCl	C[C]=O + N#CC([O])CCCl	4.356
tert-butyl	CC(=O)OC(C#N)CC(C)(C)C	C[C]=O + CC(C)(C)CC([O])C#N	4.355
dimethylamino	CC(=O)OC(C#N)CN(C)C	C[C]=O + CN(C)CC([O])C#N	4.138

substituent	molecule	product	bond dissociation enthalpy (eV)
allyl	C=CCCOCCC#N	C=CCC[O] + [CH2]CC#N	3.766
4-(trifluoromethyl)phenyl	N#CCCOCc1ccc(C(F)(F)F)cc1	[CH2]CC#N + [O]Cc1ccc(C(F)(F)F)cc1	3.783
H	COCCC#N	C[O] + [CH2]CC#N	3.759
oxiranyl	N#CCCOCC1CO1	[CH2]CC#N + [O]CC1CO1	3.791
chloro	N#CCCOCCl	[CH2]CC#N + [O]CCl	3.735